Proton affinities (calculated, isolated molecules, 298.15 K, ±0.6 kcal/mol)

CC(C)(C)c1ccc2ccc(Br)nc2c1

ion formed: atom, proton affinity (kcal/mol)
CC(C)(C)c1ccc2ccc(Br)[nH+]c2c1: N, 225.8

CC(C)(C)c1ccc2ccc(C#N)cc2n1

CC(C)(C)c1ccc2ccc(C#N)cc2[nH+]1: N, 225.6
CC(C)(C)c1ccc2ccc(C#[NH+])cc2n1: N, 198.1

CC(C)(C)c1ccc2ccc(C(=O)O)nc2c1

CC(C)(C)c1ccc2ccc(C(=O)O)[nH+]c2c1: N, 227.3
CC(C)(C)c1ccc2ccc(C(O)=[OH+])nc2c1: O, 207.8